Computed bond dissociation enthalpy by substituent (isolated molecules, 298.15 K, machine-learned potential, ±2 kJ/mol):

substituent: molecule; product; bond dissociation enthalpy (kJ/mol)
- acetamido: CC(=O)Nc1ccc(N)s1; CC(=O)Nc1c[c]c(N)s1 + [H]; 484.9
- fluoro: Nc1ccc(F)s1; Nc1[c]cc(F)s1 + [H]; 484.7
- hydroxymethyl: Nc1ccc(CO)s1; Nc1[c]cc(CO)s1 + [H]; 485.9
- cyclopropyl: Nc1ccc(C2CC2)s1; Nc1[c]cc(C2CC2)s1 + [H]; 484.3
- phenyl: Nc1ccc(-c2ccccc2)s1; Nc1[c]cc(-c2ccccc2)s1 + [H]; 485.4
- mercapto: Nc1ccc(S)s1; Nc1[c]cc(S)s1 + [H]; 485.0
- acetyl: CC(=O)c1ccc(N)s1; CC(=O)c1c[c]c(N)s1 + [H]; 486.1
- formyl: Nc1ccc(C=O)s1; Nc1[c]cc(C=O)s1 + [H]; 487.3
- methyl: Cc1ccc(N)s1; Cc1c[c]c(N)s1 + [H]; 484.4
- amino: Nc1ccc(N)s1; Nc1[c]cc(N)s1 + [H]; 482.9
- H: Nc1cccs1; Nc1[c]ccs1 + [H]; 485.3
- carbamoyl: NC(=O)c1ccc(N)s1; NC(=O)c1c[c]c(N)s1 + [H]; 486.1

- phenyl: CC(C)CCCCc1ccccc1; [CH2]C(C)C + [CH2]CCc1ccccc1; 371.4
- tert-butyl: CC(C)CCCCC(C)(C)C; [CH2]C(C)C + [CH2]CCC(C)(C)C; 371.4
- amino: CC(C)CCCCN; [CH2]C(C)C + [CH2]CCN; 370.4
- methoxy: COCCCCC(C)C; [CH2]CCOC + [CH2]C(C)C; 371.8
- cyano: CC(C)CCCCC#N; [CH2]C(C)C + [CH2]CCC#N; 373.4
- acetamido: CC(=O)NCCCCC(C)C; [CH2]CCNC(C)=O + [CH2]C(C)C; 370.1
- hydroxy: CC(C)CCCCO; [CH2]C(C)C + [CH2]CCO; 371.1
- cyclopropyl: CC(C)CCCCC1CC1; [CH2]C(C)C + [CH2]CCC1CC1; 370.7
- mercapto: CC(C)CCCCS; [CH2]C(C)C + [CH2]CCS; 370.8
- hydroxymethyl: CC(C)CCCCCO; [CH2]C(C)C + [CH2]CCCO; 370.6
- carbamoyl: CC(C)CCCCC(N)=O; [CH2]C(C)C + [CH2]CCC(N)=O; 373.3
- methyl: CCCCCC(C)C; [CH2]CCC + [CH2]C(C)C; 370.4